## Calculated effects of one substituent (isolated molecules, 298.15 K, machine-learned potential, ±0.6 kcal/mol)

### Bond dissociation enthalpy

substituent  molecule                      product                                bond dissociation enthalpy (kcal/mol)
tert-butyl   CC(C)(C)N1CCN(S(C)(=O)=O)CC1  CC(C)(C)N1C[CH]N(S(C)(=O)=O)CC1 + [H]  95.5
acetamido    CC(=O)NN1CCN(S(C)(=O)=O)CC1   CC(=O)NN1C[CH]N(S(C)(=O)=O)CC1 + [H]   95.5
mercapto     CS(=O)(=O)N1CCN(S)CC1         CS(=O)(=O)N1[CH]CN(S)CC1 + [H]         95.6
ethynyl      C#CN1CCN(S(C)(=O)=O)CC1       C#CN1C[CH]N(S(C)(=O)=O)CC1 + [H]       95.7
vinyl        C=CN1CCN(S(C)(=O)=O)CC1       C=CN1C[CH]N(S(C)(=O)=O)CC1 + [H]       95.8
methylthio   CSN1CCN(S(C)(=O)=O)CC1        CSN1C[CH]N(S(C)(=O)=O)CC1 + [H]        95.8
acetyl       CC(=O)N1CCN(S(C)(=O)=O)CC1    CC(=O)N1C[CH]N(S(C)(=O)=O)CC1 + [H]    97.2
fluoro       CS(=O)(=O)N1CCN(F)CC1         CS(=O)(=O)N1[CH]CN(F)CC1 + [H]         98.0

### Hydrogenation of the C#C bond to C=C with [H][H]

substituent      molecule                   product                    reaction enthalpy (kcal/mol)
bromo            O=[N+]([O-])CC#CCBr        O=[N+]([O-])CC=CCBr        -46.0
methoxycarbonyl  COC(=O)CC#CC[N+](=O)[O-]   COC(=O)CC=CC[N+](=O)[O-]   -44.5
formyl           O=CCC#CC[N+](=O)[O-]       O=CCC=CC[N+](=O)[O-]       -44.3
phenyl           O=[N+]([O-])CC#CCc1ccccc1  O=[N+]([O-])CC=CCc1ccccc1  -42.7
vinyl            C=CCC#CC[N+](=O)[O-]       C=CCC=CC[N+](=O)[O-]       -42.0
aminomethyl      NCCC#CC[N+](=O)[O-]        NCCC=CC[N+](=O)[O-]        -41.6
carbamoyl        NC(=O)CC#CC[N+](=O)[O-]    NC(=O)CC=CC[N+](=O)[O-]    -41.5
tert-butyl       CC(C)(C)CC#CC[N+](=O)[O-]  CC(C)(C)CC=CC[N+](=O)[O-]  -41.0

### Proton affinity

substituent                molecule                         product                              proton affinity (kcal/mol)
formyl                     O=CCC(=O)CC(=O)O                 O=CCC(=[OH+])CC(=O)O                 201.5
4-(trifluoromethyl)phenyl  O=C(O)CC(=O)Cc1ccc(C(F)(F)F)cc1  O=C(O)CC(=[OH+])Cc1ccc(C(F)(F)F)cc1  203.0
H                          CC(=O)CC(=O)O                    CC(=[OH+])CC(=O)O                    203.7
isopropyl                  CC(C)CC(=O)CC(=O)O               CC(C)CC(=[OH+])CC(=O)O               206.8
hydroxymethyl              O=C(O)CC(=O)CCO                  O=C(O)CC(=[OH+])CCO                  207.0
cyclopropyl                O=C(O)CC(=O)CC1CC1               O=C(O)CC(=[OH+])CC1CC1               207.1
tert-butyl                 CC(C)(C)CC(=O)CC(=O)O            CC(C)(C)CC(=[OH+])CC(=O)O            208.2
dihydroxyboryl             O=C(O)CC(=O)CB(O)O               O=C(O)CC(=[OH+])CB(O)O               208.3